## Conformers, calculated (gas phase, atoms numbered as in the SMILES, hydrogens last, machine-learned potential, ±0.1 kcal/mol)

### CC(=O)C1(C(=O)N[C@@]23CCCC[C@H]2CCN[C@H](C)C3)CC1

{"conformer": "1", "shape": "C1-C2-C4-C5 -170°; C2-C4-C5-O6 176°; C4-C5-N7-C8 -179°; C5-N7-C8-C9 63°; N7 on C8 axial; C19 on C8 equatorial; C14 on C13 equatorial; hydrogen bond N7-H···O3 1.84 Å", "energy_above_the_lowest_kcal_per_mol": 0.00}
{"conformer": "2", "shape": "C1-C2-C4-C5 3°; C2-C4-C5-O6 68°; C4-C5-N7-C8 -173°; C5-N7-C8-C9 61°; N7 on C8 axial; C19 on C8 equatorial; C14 on C13 equatorial", "energy_above_the_lowest_kcal_per_mol": 4.05}
{"conformer": "3", "shape": "C1-C2-C4-C5 3°; C2-C4-C5-O6 61°; C4-C5-N7-C8 -175°; C5-N7-C8-C9 59°; N7 on C8 axial; C19 on C8 equatorial; C14 on C13 equatorial", "energy_above_the_lowest_kcal_per_mol": 4.07}
{"conformer": "4", "shape": "C1-C2-C4-C5 -3°; C2-C4-C5-O6 -66°; C4-C5-N7-C8 175°; C5-N7-C8-C9 66°; N7 on C8 axial; C19 on C8 equatorial; C14 on C13 equatorial", "energy_above_the_lowest_kcal_per_mol": 4.78}

### C1CC[C@@H]2NCO[C@@H]2CSC1

{"conformer": "1", "shape": "differs in other angles", "energy_above_the_lowest_kcal_per_mol": 0.00}
{"conformer": "2", "shape": "differs in other angles", "energy_above_the_lowest_kcal_per_mol": 1.42}
{"conformer": "3", "shape": "differs in other angles", "energy_above_the_lowest_kcal_per_mol": 3.02}
{"conformer": "4", "shape": "differs in other angles", "energy_above_the_lowest_kcal_per_mol": 3.91}
{"conformer": "5", "shape": "differs in other angles", "energy_above_the_lowest_kcal_per_mol": 4.42}

### C1CC[C@@H]2NCO[C@H]2CSC1

{"conformer": "1", "shape": "differs in other angles", "energy_above_the_lowest_kcal_per_mol": 0.00}
{"conformer": "2", "shape": "differs in other angles", "energy_above_the_lowest_kcal_per_mol": 2.23}
{"conformer": "3", "shape": "differs in other angles", "energy_above_the_lowest_kcal_per_mol": 3.05}

### CC#C[C@@](N)(O)CC1CC1

{"conformer": "1", "shape": "C3-C4-N5-H14 57°; C3-C4-O6-H16 67°; C3-C4-C7-C8 -61°; C4-C7-C8-C9 -86°", "energy_above_the_lowest_kcal_per_mol": 0.00}
{"conformer": "2", "shape": "C3-C4-N5-H14 56°; C3-C4-O6-H16 -45°; C3-C4-C7-C8 -179°; C4-C7-C8-C9 -89°", "energy_above_the_lowest_kcal_per_mol": 0.42}
{"conformer": "3", "shape": "C3-C4-N5-H14 -160°; C3-C4-O6-H16 -74°; C3-C4-C7-C8 178°; C4-C7-C8-C9 -161°", "energy_above_the_lowest_kcal_per_mol": 0.73}
{"conformer": "4", "shape": "C3-C4-N5-H14 57°; C3-C4-O6-H16 47°; C3-C4-C7-C8 -67°; C4-C7-C8-C9 155°", "energy_above_the_lowest_kcal_per_mol": 0.81}
{"conformer": "5", "shape": "C3-C4-N5-H14 -167°; C3-C4-O6-H16 -70°; C3-C4-C7-C8 60°; C4-C7-C8-C9 160°", "energy_above_the_lowest_kcal_per_mol": 0.87}

### CC(=O)NCC(C(=O)O)C(=O)O

{"conformer": "1", "shape": "C1-C2-N4-C5 174°; C2-N4-C5-C6 -74°; N4-C5-C6-C7 165°; C5-C6-C7-O8 173°; C6-C7-O9-H20 -178°; hydrogen bond O12-H···O8 1.81 Å", "energy_above_the_lowest_kcal_per_mol": 0.00}
{"conformer": "2", "shape": "C1-C2-N4-C5 174°; C2-N4-C5-C6 -78°; N4-C5-C6-C7 176°; C5-C6-C7-O8 63°; C6-C7-O9-H20 178°", "energy_above_the_lowest_kcal_per_mol": 0.32}
{"conformer": "3", "shape": "C1-C2-N4-C5 175°; C2-N4-C5-C6 -78°; N4-C5-C6-C7 176°; C5-C6-C7-O8 61°; C6-C7-O9-H20 179°", "energy_above_the_lowest_kcal_per_mol": 0.50}
{"conformer": "4", "shape": "C1-C2-N4-C5 -177°; C2-N4-C5-C6 -88°; N4-C5-C6-C7 67°; C5-C6-C7-O8 91°; C6-C7-O9-H20 174°; hydrogen bond O12-H···O8 1.75 Å", "energy_above_the_lowest_kcal_per_mol": 1.49}
{"conformer": "5", "shape": "C1-C2-N4-C5 177°; C2-N4-C5-C6 -70°; N4-C5-C6-C7 175°; C5-C6-C7-O8 -2°; C6-C7-O9-H20 -6°", "energy_above_the_lowest_kcal_per_mol": 2.65}

### O=C(c1ncno1)c1nc[nH]c1Cc1ncnc2[nH]cnc12

{"conformer": "1", "shape": "O1-C2-C3-N4 -51°; O1-C2-C8-N9 168°; N11-C12-C13-C14 61°; C12-C13-C14-N15 118°; hydrogen bond N11-H···N21 2.02 Å", "energy_above_the_lowest_kcal_per_mol": 0.00}
{"conformer": "2", "shape": "O1-C2-C3-N4 132°; O1-C2-C8-N9 161°; N11-C12-C13-C14 61°; C12-C13-C14-N15 119°; hydrogen bond N11-H···N21 2.02 Å", "energy_above_the_lowest_kcal_per_mol": 0.11}
{"conformer": "3", "shape": "O1-C2-C3-N4 45°; O1-C2-C8-N9 -167°; N11-C12-C13-C14 -39°; C12-C13-C14-N15 44°; hydrogen bond N11-H···N15 2.12 Å", "energy_above_the_lowest_kcal_per_mol": 0.27}
{"conformer": "4", "shape": "O1-C2-C3-N4 125°; O1-C2-C8-N9 169°; N11-C12-C13-C14 -61°; C12-C13-C14-N15 -118°; hydrogen bond N11-H···N21 2.02 Å", "energy_above_the_lowest_kcal_per_mol": 0.37}